Enthalpies of homolysis, computed (isolated molecules, 298.15 K, ±3 kJ/mol)

O=S(=O)(NC(F)(F)NS(=O)(=O)C12CCCC1NCC2)c1nnon1:

bond	radicals formed	enthalpy of homolysis (kJ/mol)
N-S	[NH]C(F)(F)NS(=O)(=O)c1nnon1 + O=[S](=O)C12CCCC1NCC2	314
N-S	O=[S](=O)c1nnon1 + [NH]C(F)(F)NS(=O)(=O)C12CCCC1NCC2	328
C-S	O=[S](=O)NC(F)(F)NS(=O)(=O)c1nnon1 + C1C[C]2CCNC2C1	344
C-S	O=[S](=O)NC(F)(F)NS(=O)(=O)C12CCCC1NCC2 + [c]1nnon1	361
C-H	O=S(=O)(NC(F)(F)NS(=O)(=O)C12CCC[C]1NCC2)c1nnon1 + hydrogen atom, [H]	378
C-H	O=S(=O)(NC(F)(F)NS(=O)(=O)C12C[CH]NC1CCC2)c1nnon1 + hydrogen atom, [H]	390
N-H	O=S(=O)(NC(F)(F)NS(=O)(=O)C12CCCC1[N]CC2)c1nnon1 + hydrogen atom, [H]	398
C-N	O=S(=O)(N[C](F)F)c1nnon1 + [NH]S(=O)(=O)C12CCCC1NCC2	409
C-H	O=S(=O)(NC(F)(F)NS(=O)(=O)C12[CH]CCC1NCC2)c1nnon1 + hydrogen atom, [H]	412
C-H	O=S(=O)(NC(F)(F)NS(=O)(=O)C12[CH]CNC1CCC2)c1nnon1 + hydrogen atom, [H]	415
C-N	[NH]S(=O)(=O)c1nnon1 + O=S(=O)(N[C](F)F)C12CCCC1NCC2	420
C-H	O=S(=O)(NC(F)(F)NS(=O)(=O)C12C[CH]CC1NCC2)c1nnon1 + hydrogen atom, [H]	420
C-H	O=S(=O)(NC(F)(F)NS(=O)(=O)C12CC[CH]C1NCC2)c1nnon1 + hydrogen atom, [H]	424
N-H	O=S(=O)(NC(F)(F)[N]S(=O)(=O)C12CCCC1NCC2)c1nnon1 + hydrogen atom, [H]	457
N-H	O=S(=O)([N]C(F)(F)NS(=O)(=O)C12CCCC1NCC2)c1nnon1 + hydrogen atom, [H]	483
C-F	O=S(=O)(N[C](F)NS(=O)(=O)C12CCCC1NCC2)c1nnon1 + fluorine atom, [F]	492

O=S(=O)(NC(O)c1ccccc1)c1ccncn1:

bond	radicals formed	enthalpy of homolysis (kJ/mol)
C-S	O=[S](=O)NC(O)c1ccccc1 + [c]1ccncn1	336
N-S	O=[S](=O)c1ccncn1 + [NH]C(O)c1ccccc1	337
C-N	[NH]S(=O)(=O)c1ccncn1 + O[CH]c1ccccc1	354
C-H	O=S(=O)(N[C](O)c1ccccc1)c1ccncn1 + hydrogen atom, [H]	358
C-O	O=S(=O)(N[CH]c1ccccc1)c1ccncn1 + hydroxyl radical, [OH]	363
C-C	O=S(=O)(N[CH]O)c1ccncn1 + phenyl radical, [c]1ccccc1	426
C-H	O=S(=O)(NC(O)c1ccccc1)c1c[c]ncn1 + hydrogen atom, [H]	451
C-H	O=S(=O)(NC(O)c1ccccc1)c1ccn[c]n1 + hydrogen atom, [H]	461
O-H	[O]C(NS(=O)(=O)c1ccncn1)c1ccccc1 + hydrogen atom, [H]	462
N-H	O=S(=O)([N]C(O)c1ccccc1)c1ccncn1 + hydrogen atom, [H]	466
C-H	O=S(=O)(NC(O)c1c[c]ccc1)c1ccncn1 + hydrogen atom, [H]	471
C-H	O=S(=O)(NC(O)c1cc[c]cc1)c1ccncn1 + hydrogen atom, [H]	472
C-H	O=S(=O)(NC(O)c1[c]cccc1)c1ccncn1 + hydrogen atom, [H]	478
C-H	O=S(=O)(NC(O)c1ccccc1)c1[c]cncn1 + hydrogen atom, [H]	489

O=S(=O)(NC1(CC2CCc3nc[nH]c3S2)CO1)C1CCOC1:

bond	radicals formed	enthalpy of homolysis (kJ/mol)
N-S	O=[S](=O)C1CCOC1 + [NH]C1(CC2CCc3nc[nH]c3S2)CO1	304
C-S	O=[S](=O)NC1(CC2CCc3nc[nH]c3S2)CO1 + [CH]1CCOC1	312
N-H	O=S(=O)(NC1(CC2CCC3=C([N]C=N3)S2)CO1)C1CCOC1 + hydrogen atom, [H]	354
C-C	[CH2]C1(NS(=O)(=O)C2CCOC2)CO1 + [CH]1CCc2nc[nH]c2S1	355
C-H	O=S(=O)(NC1(CC2C[CH]c3nc[nH]c3S2)CO1)C1CCOC1 + hydrogen atom, [H]	362
C-H	O=S(=O)(NC1(CC2CCc3nc[nH]c3S2)CO1)C1[CH]OCC1 + hydrogen atom, [H]	386
C-H	O=S(=O)(NC1(C[C]2CCc3nc[nH]c3S2)CO1)C1CCOC1 + hydrogen atom, [H]	394
C-H	O=S(=O)(NC1(CC2CCc3nc[nH]c3S2)CO1)C1C[CH]OC1 + hydrogen atom, [H]	399
N-H	O=S(=O)([N]C1(CC2CCc3nc[nH]c3S2)CO1)C1CCOC1 + hydrogen atom, [H]	403
C-H	O=S(=O)(NC1(CC2CCc3nc[nH]c3S2)CO1)[C]1CCOC1 + hydrogen atom, [H]	404
C-H	O=S(=O)(NC1(CC2[CH]Cc3nc[nH]c3S2)CO1)C1CCOC1 + hydrogen atom, [H]	409
C-H	O=S(=O)(NC1(CC2CCc3nc[nH]c3S2)CO1)C1[CH]COC1 + hydrogen atom, [H]	409
C-H	O=S(=O)(NC1([CH]C2CCc3nc[nH]c3S2)CO1)C1CCOC1 + hydrogen atom, [H]	410
C-N	[NH]S(=O)(=O)C1CCOC1 + c1nc2c([nH]1)SC(C[C]1CO1)CC2	411
C-C	O=S(=O)(N[C]1CO1)C1CCOC1 + [CH2]C1CCc2nc[nH]c2S1	415
C-H	O=S(=O)(NC1(CC2CCc3nc[nH]c3S2)[CH]O1)C1CCOC1 + hydrogen atom, [H]	432
C-H	O=S(=O)(NC1(CC2CCc3n[c][nH]c3S2)CO1)C1CCOC1 + hydrogen atom, [H]	488

O=S(=O)(NC1(Cl)CCCC(Br)C1)C1CNNC1:

bond	radicals formed	enthalpy of homolysis (kJ/mol)
N-S	O=[S](=O)C1CNNC1 + [NH]C1(Cl)CCCC(Br)C1	305
C-Br	O=S(=O)(NC1(Cl)C[CH]CCC1)C1CNNC1 + bromine atom, [Br]	310
C-S	O=[S](=O)NC1(Cl)CCCC(Br)C1 + [CH]1CNNC1	312
N-H	O=S(=O)(NC1(Cl)CCCC(Br)C1)C1C[N]NC1 + hydrogen atom, [H]	342
C-Cl	O=S(=O)(N[C]1CCCC(Br)C1)C1CNNC1 + chlorine atom, [Cl]	344
C-N	[NH]S(=O)(=O)C1CNNC1 + Cl[C]1CCCC(Br)C1	364
C-H	O=S(=O)(NC1(Cl)CCCC(Br)C1)C1[CH]NNC1 + hydrogen atom, [H]	403
C-H	O=S(=O)(NC1(Cl)CCCC(Br)C1)[C]1CNNC1 + hydrogen atom, [H]	405
C-H	O=S(=O)(NC1(Cl)CCC[C](Br)C1)C1CNNC1 + hydrogen atom, [H]	425
C-H	O=S(=O)(NC1(Cl)C[CH]CC(Br)C1)C1CNNC1 + hydrogen atom, [H]	429
C-H	O=S(=O)(NC1(Cl)CC[CH]C(Br)C1)C1CNNC1 + hydrogen atom, [H]	431
C-H	O=S(=O)(NC1(Cl)[CH]CCC(Br)C1)C1CNNC1 + hydrogen atom, [H]	436
N-H	O=S(=O)([N]C1(Cl)CCCC(Br)C1)C1CNNC1 + hydrogen atom, [H]	436
C-H	O=S(=O)(NC1(Cl)[CH]C(Br)CCC1)C1CNNC1 + hydrogen atom, [H]	437